**Electron affinities of radicals, calculated (gas phase, 298.15 K, from a machine-learned potential, ±0.5 kcal/mol)**

{"radical": "[NH]S(=O)(=O)CC1CCC1", "anion": "[NH-]S(=O)(=O)CC1CCC1", "electron_affinity_kcal_per_mol": 74.3}
{"radical": "NS(=O)(=O)[CH]C1CCC1", "anion": "NS(=O)(=O)[CH-]C1CCC1", "electron_affinity_kcal_per_mol": 44.5}